Reaction energies, calculated (isolated molecules, 298.15 K, machine-learned potential, ±0.03 eV)

reaction: ΔH (eV) | Gibbs energy of reaction (eV)
C#CCCCCCCC + chlorine, ClCl ⇌ C#CC(Cl)CCCCCC + hydrogen chloride, Cl: -1.198 | -1.177
C#CCCCCCCC + hydrogen, [H][H] ⇌ C=CCCCCCCC: -1.718 | -1.347
C#CCCCCCCC + methane, C ⇌ C#CCCCCCC + ethane, CC: 0.104 | 0.070
C#CCCCCCCC + chlorine, ClCl ⇌ C#CCCCCCC(C)Cl + hydrogen chloride, Cl: -1.420 | -1.368
C#CCCCCCCl + water, O ⇌ C#CCCCCCO + hydrogen chloride, Cl: 0.287 | 0.299
C#CCCCCCCl + methane, C ⇌ C#CCCC + CCCCl: 0.115 | 0.026
C#CCCCCCCl + methane, C ⇌ acetylene, C#C + CCCCCCCl: 0.319 | 0.307
C#CCCCCCCl + chlorine, ClCl ⇌ C#CCCCCC(Cl)Cl + hydrogen chloride, Cl: -1.186 | -1.151
C#CCCCCCSC + methane, C ⇌ ethylacetylene, C#CCC + CCCCSC: 0.133 | -0.004
C#CCCCCCSC + chlorine, ClCl ⇌ C#CCCCC(Cl)CSC + hydrogen chloride, Cl: -1.417 | -1.380
C#CCCCCCSC + methane, C ⇌ acetylene, C#C + CCCCCCSC: 0.326 | 0.289
C#CCCCCCSC + hydrogen, [H][H] ⇌ C=CCCCCCSC: -1.713 | -1.374
C=CCCCCCCC + hydrogen bromide, Br ⇌ CCCCCCCC(C)Br: -0.895 | -0.414
C=CCCCCCCC + hydrogen chloride, Cl ⇌ CCCCCCCCCCl: -0.641 | -0.178
C=CCCCCCCC + hydrogen, [H][H] ⇌ CCCCCCCCC: -1.304 | -0.934
C=CCCCCCCC + hydrogen bromide, Br ⇌ CCCCCCCCCBr: -0.708 | -0.170
C=CCCCCCOC + bromine, BrBr ⇌ COCCCCCC(Br)CBr: -1.296 | -0.749
C=CCCCCCOC + hydrogen bromide, Br ⇌ COCCCCCCCBr: -0.737 | -0.262
C=CCCCCCOC + hydrogen chloride, Cl ⇌ COCCCCCC(C)Cl: -0.770 | -0.264
C=CCCCCCOC + hydrogen bromide, Br ⇌ COCCCCCC(C)Br: -0.832 | -0.341
CC(=O)CCCCCS + chlorine, ClCl ⇌ O=C(CCl)CCCCCS + hydrogen chloride, Cl: -1.051 | -1.015
CC(=O)CCCCCS + methylamine, CN ⇌ CN=C(C)CCCCCS + water, O: 0.085 | 0.118
CC(=O)CCCCCS + hydroxylamine, NO ⇌ CC(CCCCCS)=NO + water, O: -0.411 | -0.356
CC(=O)CCCCCS + methanol, CO ⇌ COC(C)(O)CCCCCS: -0.272 | 0.299
CC(C)CCCCCS + chlorine, ClCl ⇌ CC(C)C(Cl)CCCCS + hydrogen chloride, Cl: -1.373 | -1.344
CC(C)CCCCCS + chlorine, ClCl ⇌ CC(C)CC(Cl)CCCS + hydrogen chloride, Cl: -1.418 | -1.352
CC(C)CCCCCS + methane, C ⇌ propane, CCC + CCCCCCS: 0.165 | 0.066
CC(C)CCCCCS + methane, C ⇌ CCC(C)C + CCCCS: 0.113 | 0.011
CCCCCCCS + chlorine, ClCl ⇌ CC(Cl)CCCCCS + hydrogen chloride, Cl: -1.400 | -1.365
CCCCCCCS + chlorine, ClCl ⇌ SCCCCCCCCl + hydrogen chloride, Cl: -1.252 | -1.231
CCCCCCCS + methane, C ⇌ CCCCCCC + methanethiol, CS: 0.152 | 0.078